# Bond lengths and angles (computed, gas phase, atoms numbered as in the SMILES, hydrogens last)

## NN[C@]1(C(=O)N[C@H]2CCC[C@@H]2CO)C[C@@H]([N+](=O)[O-])CN1

bond,length (Å)
N1-N2,1.428
N2-C3,1.451
C3-C4,1.531
C4=O5,1.232
C4-N6,1.332
N6-C7,1.447
C7-C8,1.522
C8-C9,1.542
C9-C10,1.549
C10-C11,1.529
C11-C12,1.522
C12-O13,1.412
C3-C14,1.554
C14-C15,1.517
C15-N16,1.497
N16=O17,1.222
N16-O18,1.222
C15-C19,1.530
C19-N20,1.462
N20-C3,1.468
C11-C7,1.529

angle,value (degrees)
N1-N2-C3,111.5
N2-C3-C4,104.9
N2-C3-C14,115.9
N2-C3-N20,109.7
C4-C3-C14,108.1
C4-C3-N20,112.8
C14-C3-N20,105.5
C3-C4-O5,119.2
C3-C4-N6,115.6
O5-C4-N6,125.2
C4-N6-C7,122.7
N6-C7-C8,113.4
N6-C7-C11,114.7
C8-C7-C11,103.2

## C(#C[C@]12CCN[C@@]13SC[C@@H]3CC2)c1cccc2ncsc12

bond,length (Å)
C1#C2,1.211
C2-C3,1.483
C3-C4,1.534
C4-C5,1.594
C5-N6,1.506
N6-C7,1.463
C7-S8,1.928
S8-C9,1.877
C9-C10,1.541
C10-C11,1.537
C11-C12,1.587
C1-C13,1.426
C13:C14,1.393
C14:C15,1.400
C15:C16,1.384
C16:C17,1.398
C17:N18,1.386
N18:C19,1.292
C19:S20,1.740
S20:C21,1.725
C7-C3,1.552
C21:C13,1.403
C12-C3,1.552
C21:C17,1.403
C10-C7,1.506

angle,value (degrees)
C2-C1-C13,177.4
C1-C2-C3,174.5
C2-C3-C4,104.3
C2-C3-C7,108.7
C2-C3-C12,101.4
C4-C3-C7,96.9
C4-C3-C12,139.5
C7-C3-C12,104.0
C3-C4-C5,98.4
C4-C5-N6,109.6
C5-N6-C7,97.5
N6-C7-S8,99.4
N6-C7-C3,102.2
N6-C7-C10,135.8

## CS(=O)(=O)/C=C(/c1ccc(N)cc1)C1CC1

bond,length (Å)
C1-S2,1.769
S2=O3,1.436
S2=O4,1.434
S2-C5,1.754
C5=C6,1.346
C6-C7,1.484
C7:C8,1.395
C8:C9,1.388
C9:C10,1.396
C10-N11,1.392
C10:C12,1.398
C12:C13,1.385
C6-C14,1.482
C14-C15,1.508
C15-C16,1.492
C13:C7,1.397
C16-C14,1.521

angle,value (degrees)
C1-S2-O3,107.2
C1-S2-O4,107.9
C1-S2-C5,103.8
O3-S2-O4,119.8
O3-S2-C5,110.7
O4-S2-C5,106.4
S2-C5-C6,125.9
C5-C6-C7,117.3
C5-C6-C14,123.0
C7-C6-C14,119.6
C6-C7-C8,120.5
C6-C7-C13,121.3
C8-C7-C13,118.1
C7-C8-C9,121.2